## Geometry, computed (gas phase, Å, at the energy minimum)

22
C7H10N2O3
H 0.387 -2.804 1.085
H -4.188 4.145 -1.195
H -2.398 0.636 -2.700
C -1.894 1.328 -2.021
C 0.604 -2.082 0.305
C -0.618 -0.404 -0.927
C -3.534 3.342 -1.426
H -2.137 0.646 -0.045
H 3.504 0.469 1.375
C 3.375 -0.389 2.031
N -1.474 0.658 -0.801
C -2.784 2.440 -1.700
H 4.138 -1.119 1.774
O -0.068 -0.682 -1.974
H -0.675 -0.686 1.112
H 0.721 -2.550 -0.664
O 1.111 -0.961 2.614
N -0.444 -1.127 0.238
O 1.897 -1.498 0.581
C 2.013 -0.970 1.810
H -1.008 1.690 -2.538
H 3.473 -0.082 3.066
SMILES: C#CCNC(=O)NCOC(C)=O

39
C14H22N2S
C -2.272 -0.675 1.203
H -1.670 1.717 2.487
H -1.319 -2.416 0.405
C -0.151 1.189 3.902
H -2.311 -0.441 4.558
C -2.543 0.469 4.002
H 1.263 3.377 -3.010
H -0.771 -1.168 2.668
C 1.250 0.729 -2.246
C -1.097 -0.291 2.100
H 2.877 3.154 -2.349
H 0.205 -3.448 -0.950
H -0.366 1.999 4.598
C 0.878 -2.602 -0.818
N 2.545 -0.731 -4.229
H 0.172 0.323 4.484
H -3.011 -1.254 1.756
H 1.075 -2.462 0.248
C -1.386 0.842 3.080
H 3.268 1.065 -4.930
H 0.678 1.499 3.267
S 0.249 0.153 0.938
H -2.444 -1.675 -0.735
N 0.323 -1.380 -1.387
H 2.649 3.230 -4.094
H 0.777 1.313 -1.466
H -2.758 0.237 0.843
C 2.655 0.601 -4.168
C -0.566 -0.638 -0.546
H -3.469 0.303 3.452
C 2.029 1.378 -3.203
H -2.722 1.264 4.726
H 1.698 -2.408 -3.409
C -1.704 -1.464 0.038
C 1.119 -0.658 -2.286
H -0.978 0.171 -1.146
H 1.821 -2.835 -1.302
C 1.793 -1.333 -3.317
C 2.214 2.868 -3.165
SMILES: Cc1cncc(N(C)[C@H]2CC[C@H](C(C)C)S2)c1

42
C17H20N2O2S
H 0.752 -1.026 4.187
C 0.752 -0.716 1.329
H -0.930 -1.479 2.470
H -1.042 0.217 2.059
H 3.610 0.068 0.807
H -0.841 -1.314 -4.165
H 1.396 -1.567 1.568
C -3.668 -0.865 -2.308
H -5.712 -0.773 -3.136
O 3.372 1.855 -2.843
C -1.982 0.135 -1.276
C 3.159 1.763 2.119
H -4.307 -1.567 -5.024
C 2.146 0.805 2.777
H 1.484 1.215 4.815
N -3.292 -0.157 -1.257
C -4.041 -1.985 -4.056
H 0.307 -0.906 0.352
C 1.452 0.422 -2.057
S 3.087 0.888 -1.842
C 0.176 -0.184 3.792
H 2.694 -0.100 3.060
H 4.166 1.835 2.521
H 0.505 1.954 3.546
H 0.892 1.413 1.163
C 1.552 0.564 1.388
C 1.080 1.062 3.813
H -1.604 0.714 -0.443
H 2.737 2.762 1.994
H -0.672 -0.045 4.464
C -1.531 -1.012 -3.389
H -3.962 -3.066 -4.137
H -5.366 -2.273 -2.248
N 3.114 1.652 -0.419
H 2.684 2.565 -0.469
C 2.947 0.930 0.830
C -4.935 -1.482 -2.858
O 3.843 -0.306 -1.704
C -1.086 -0.255 -2.287
C -2.874 -1.305 -3.362
C 0.285 0.120 -2.171
C -0.348 -0.560 2.395
SMILES: O=S(=O)(C#Cc1cnc2c(c1)CC2)N[C@H]1C[C@H]2CCCC[C@@H]21

26
C8H15NOS
H 1.073 -0.432 2.371
C -0.507 -1.096 0.880
H 0.720 1.784 -3.261
H 1.279 3.397 -1.335
H -1.880 -2.843 1.336
H 2.051 3.105 0.212
H 0.210 -1.810 0.474
N 0.461 1.852 -0.213
H -1.685 0.565 0.186
H -1.234 -1.484 3.872
O 0.816 -1.550 -2.016
H -2.508 -1.230 1.738
H -0.476 0.429 2.440
C -1.608 -1.842 1.665
H -0.559 0.524 -3.315
H 0.957 0.301 -4.231
C -0.001 -0.528 2.225
H 2.388 2.021 -1.151
S 1.273 -0.142 -1.941
C 0.512 0.718 -3.331
C -0.734 -1.693 2.929
C 0.216 0.704 -0.685
C 1.616 2.614 -0.655
H -1.363 -0.687 -1.041
C -0.938 -0.124 -0.208
H -0.077 -2.552 3.056
SMILES: C/N=C(/CC1CCC1)[S@](C)=O